**Conformers of OB(O)c1ccc2nncnc2c1CO[C@@H]1CC[C@@H]2OCCC[C@H]21 (computed, gas phase, atoms numbered as in the SMILES, hydrogens last, ±0.004 eV)**

conformer	shape	energy above the lowest (eV)
1	H25-O1-B2-O3 -9°; O1-B2-O3-H26 2°; O1-B2-C4-C5 129°; C12-C13-C14-O15 127°; C13-C14-O15-C16 -77°; C18 on C19 equatorial; C16 on C24 equatorial	0.000
2	H25-O1-B2-O3 -9°; O1-B2-O3-H26 3°; O1-B2-C4-C5 126°; C12-C13-C14-O15 126°; C13-C14-O15-C16 -82°; C18 on C19 equatorial; C16 on C24 equatorial	0.055
3	H25-O1-B2-O3 0°; O1-B2-O3-H26 -176°; O1-B2-C4-C5 46°; C12-C13-C14-O15 65°; C13-C14-O15-C16 77°; C18 on C19 equatorial; C16 on C24 equatorial	0.077
4	H25-O1-B2-O3 -8°; O1-B2-O3-H26 3°; O1-B2-C4-C5 128°; C12-C13-C14-O15 126°; C13-C14-O15-C16 -80°; C18 on C19 equatorial; C16 on C24 equatorial	0.144